Conformers of CS[C@H]1[C@H](C[N+](=O)[O-])O[C@H](C)C[C@@H]1OC(F)(F)F, computed (isolated molecules, atoms numbered as in the SMILES, hydrogens last, machine-learned potential, ±0.4 kJ/mol):

| conformer | shape | energy above the lowest (kJ/mol) |
| --- | --- | --- |
| 1 | C1-S2-C3-C4 -57°; C3-C4-C5-N6 173°; C4-C5-N6-O7 -50°; C12-C13-O14-C15 103°; C13-O14-C15-F16 61°; S2 on C3 equatorial; C5 on C4 equatorial; C11 on C10 equatorial; O14 on C13 equatorial | 0.00 |
| 2 | C1-S2-C3-C4 146°; C3-C4-C5-N6 178°; C4-C5-N6-O7 133°; C12-C13-O14-C15 98°; C13-O14-C15-F16 62°; S2 on C3 equatorial; C5 on C4 equatorial; C11 on C10 equatorial; O14 on C13 equatorial | 0.66 |
| 3 | C1-S2-C3-C4 136°; C3-C4-C5-N6 -67°; C4-C5-N6-O7 -110°; C12-C13-O14-C15 98°; C13-O14-C15-F16 62°; S2 on C3 equatorial; C5 on C4 equatorial; C11 on C10 equatorial; O14 on C13 equatorial | 1.05 |
| 4 | C1-S2-C3-C4 -67°; C3-C4-C5-N6 91°; C4-C5-N6-O7 -149°; C12-C13-O14-C15 101°; C13-O14-C15-F16 -178°; S2 on C3 equatorial; C5 on C4 equatorial; C11 on C10 equatorial; O14 on C13 equatorial | 5.28 |